## Reaction energies, calculated (gas phase, 298.15 K, machine-learned potential, ±2 kJ/mol)

reaction: reaction enthalpy (kJ/mol)
NC(=O)CC=CCCl + Br (hydrogen bromide) -> NC(=O)CCC(Br)CCl: -75
NC(=O)CC=CCCl + O (water) -> NC(=O)CC(O)CCCl: -56